Computed deprotonation enthalpies (gas phase, 298.15 K, ±2 kJ/mol)

CC#CCC(=O)NCOC(C)=O:

ion formed: atom, deprotonation enthalpy (kJ/mol)
CC#CCC(=O)[N-]COC(C)=O: N, 1484.0
CC#C[CH-]C(=O)NCOC(C)=O: C, 1485.5
[CH2-]C(=O)OCNC(=O)CC#CC: C, 1508.2

N#CCC(=O)Nc1cccc(O)c1:

N#C[CH-]C(=O)Nc1cccc(O)c1: C, 1401.2
N#CCC(=O)[N-]c1cccc(O)c1: N, 1405.1
N#CCC(=O)Nc1cccc([O-])c1: O, 1412.2

CCC(O)(Cc1cccs1)OC:

CCC([O-])(Cc1cccs1)OC: O, 1488.6

C=CC(C)CCCO:

C=CC(C)CCC[O-]: O, 1564.4

CC(C)(C)c1cc(S)ccn1:

CC(C)(C)c1cc([S-])ccn1: S, 1389.4

CSc1cc(Cc2ccccc2)[nH]n1:

CSc1cc(Cc2ccccc2)[n-]n1: N, 1445.0

CNC1COC(Oc2cnon2)C1C(C)=O:

[CH2-]C(=O)C1C(NC)COC1Oc1cnon1: C, 1472.4
C[N-]C1COC(Oc2cnon2)C1C(C)=O: N, 1531.3